## Geometry, calculated (isolated molecules, Å, at the energy minimum)

### O=C1C[C@H](O)CCN1F, C5H8FNO2

17
O=C1C[C@H](O)CCN1F C5H8FNO2
H 1.8999 1.0671 0.8300
C -0.1973 -0.7079 -1.2279
H -0.3294 2.0810 1.4301
O 1.1523 -1.3903 0.6675
F -2.5136 0.8753 1.1117
H -0.2559 -1.7334 -1.5888
O -2.4422 -1.1483 -0.4840
C -0.2192 1.0579 1.0807
H -0.1694 0.3872 1.9391
C 1.0641 -0.4697 -0.4116
H 1.0150 1.6627 -0.5776
C 1.0175 0.9110 0.2119
C -1.4606 -0.4543 -0.4287
H 1.1021 -2.2829 0.3199
H -0.2040 -0.0466 -2.0962
H 1.9422 -0.5578 -1.0568
N -1.4014 0.7489 0.2804

Rotational constants (GHz): 2.505, 1.514, 1.145

### C(=N/[C@H]1OCCCS1)/c1cccnc1, C10H12N2OS

26
C(=N/[C@H]1OCCCS1)/c1cccnc1 C10H12N2OS
H 2.5892 -0.3175 1.0214
C -1.3798 -0.1091 -3.2033
H -2.3200 -3.2072 -3.1912
N -1.7477 -1.2955 -3.6825
H -1.1326 2.3185 -2.2026
H -2.2061 -2.8581 -0.7387
S -0.5209 1.1103 1.8862
N -0.0479 1.9859 -0.5614
C -1.5482 -0.8179 -0.9282
H 0.5512 -0.9600 2.4801
C -1.2358 0.1874 -1.8440
C -2.0189 -2.2495 -2.7872
C 0.5303 1.0859 0.3887
H 0.5981 0.0440 0.0414
H -1.1761 0.6592 -3.9406
H 2.0123 1.5888 3.3347
C -0.7953 1.5567 -1.5016
H 2.6353 -0.0610 3.4733
H 3.5740 1.0800 1.4847
C 2.5625 0.6825 1.4741
H 0.1484 0.0389 3.8766
H -1.5166 -0.6223 0.1349
C -1.9458 -2.0556 -1.4134
C 0.5750 0.0580 2.8757
O 1.8190 1.5595 0.6423
C 1.9964 0.5981 2.8807

Rotational constants (GHz): 1.323, 0.342, 0.318

### C1CC[C@H]2CC[C@@H]3NCS[C@]23CC1, C11H19NS

32
C1CC[C@H]2CC[C@@H]3NCS[C@]23CC1 C11H19NS
C 0.2428 -0.4048 -0.2857
H 1.5417 -2.0933 -2.1929
C -1.5411 -0.8451 -1.9424
C -0.2182 1.2689 2.3337
H 2.1478 0.2702 -0.9416
C -1.1535 1.3286 1.1251
H -3.0241 0.3704 -0.8661
C -1.9531 0.3206 -1.0602
H 1.0690 2.8135 1.6120
H -1.6576 1.2656 -1.5276
H -1.9844 -1.7701 -1.5684
H -1.5952 -0.7226 0.7665
H -2.1842 1.4597 1.4631
H -0.1538 0.2418 2.7054
C 2.0049 0.9551 1.0755
H -0.6444 1.8654 3.1421
S 0.8112 -1.9108 0.5934
H 2.2668 0.0122 1.5618
C 1.3641 0.6421 -0.2757
H -0.6579 -3.3117 -0.7391
H 0.4330 -0.1712 -2.4508
H -0.9169 2.2224 0.5385
H 1.7333 1.9171 2.9610
C -0.0261 -0.8876 -1.7669
C 1.1756 1.8068 2.0285
H 0.9810 1.5633 -0.7297
H 2.9496 1.4709 0.8894
C 0.3763 -2.9867 -0.8292
H -1.8220 -0.7411 -2.9886
H 1.0260 -3.8570 -0.8258
C -1.1389 0.1060 0.2183
N 0.5487 -2.1985 -2.0238

Rotational constants (GHz): 1.127, 0.648, 0.519

### C#Cc1nc([C@H](C)c2ncnc(N)c2[C@@H](O)F)nn1CO, C12H13FN6O2

34
C#Cc1nc([C@H](C)c2ncnc(N)c2[C@@H](O)F)nn1CO C12H13FN6O2
C 0.8516 -0.6583 1.3845
C -2.1414 1.3933 -2.5261
N 0.2411 0.9078 -2.6643
H 3.4016 1.1497 -0.1237
H 3.4960 0.1286 1.3221
C -0.8793 1.1088 -1.9449
C -3.2092 1.6329 -3.0305
C 0.7779 -2.8982 1.6904
H -2.4488 -0.8348 3.6448
H -2.3275 -2.5630 3.7246
H -0.4287 1.2604 -4.5761
C 0.7285 0.7200 -0.6353
H 1.2319 -0.9562 -4.1328
F -1.1823 0.9683 3.8124
N -1.9137 -1.6727 3.5223
C 1.4947 0.5019 0.6372
H -1.8907 0.9951 0.8746
C -0.2423 -0.4938 2.2195
H 1.3802 1.4092 1.2305
H 1.3432 1.3151 -4.3390
N -0.2902 -2.8833 2.4779
H -0.2379 1.6682 2.2198
C -0.8184 -1.6808 2.7375
H 3.1356 -0.5952 -0.2418
N 1.3765 -1.8655 1.1129
N 1.2760 0.6484 -1.8355
C 0.4224 0.7875 -4.0961
C -0.8959 0.8375 2.4709
C 2.9783 0.2815 0.3776
H 1.2019 -3.8737 1.4878
O -2.1165 0.9550 1.8203
N -0.6064 1.0084 -0.6521
O 0.4487 -0.5433 -4.5066
H -4.1570 1.8411 -3.4631

Rotational constants (GHz): 0.481, 0.213, 0.182

### CS(=O)(=O)[C@H]1C(=O)NC(=O)[C@@H]1CCl, C6H8ClNO4S

21
CS(=O)(=O)[C@H]1C(=O)NC(=O)[C@@H]1CCl C6H8ClNO4S
C -2.3328 -0.7814 0.3246
C 0.6380 0.4148 -1.3876
C -0.7319 -1.4630 -1.4894
H 0.4690 -0.7979 -3.0886
O -1.2934 -2.4064 -1.9749
H 2.7620 1.6591 2.0640
C -0.8798 -0.9520 -0.0625
O 0.3917 0.0672 2.5105
H -2.4222 -0.4754 1.3620
H -0.6310 1.2202 0.1474
C 1.9863 1.7437 1.3062
N 0.1810 -0.6459 -2.1349
H -0.4531 -1.7209 0.5878
O 1.4126 1.2591 -1.7578
H -2.8741 -1.7061 0.1524
H 2.4112 1.9114 0.3209
O 2.0845 -0.8377 0.9386
H 1.2741 2.5191 1.5739
C -0.0345 0.3243 -0.0237
S 1.1587 0.1924 1.3058
Cl -3.1164 0.4754 -0.6748

Rotational constants (GHz): 0.916, 0.498, 0.436

### C=CC[C@H](OC)c1ccccc1, C11H14O

26
C=CC[C@H](OC)c1ccccc1 C11H14O
H 1.5371 2.0807 0.7060
H -3.5970 2.9593 -0.4510
H -0.5407 -2.0187 -0.5204
C -2.7400 2.3066 -0.3650
H -0.3254 -1.7478 1.2078
H -2.4116 2.1911 -2.4830
H -2.8053 2.2385 1.7803
C -1.1901 1.0641 1.0017
C 2.2153 1.2319 0.8242
C 1.4045 -3.7671 -0.5747
H 2.8334 1.1464 -0.0745
C -2.0744 1.8748 -1.5060
H -0.8321 0.7552 1.9747
C -0.9653 1.0418 -1.3903
C 0.6564 -0.3155 -0.0141
H 2.1093 -2.5405 0.9689
C -2.2936 1.9007 0.8898
O 1.5084 0.0325 1.0616
H -0.4404 0.7145 -2.2796
C 1.3203 -2.7240 0.2499
H 1.2298 -0.2906 -0.9509
C -0.5175 0.6279 -0.1394
H 2.8554 1.4006 1.6850
H 0.6297 -3.9707 -1.3031
H 2.2444 -4.4458 -0.5412
C 0.1891 -1.7455 0.2432

Rotational constants (GHz): 1.610, 0.550, 0.481